# Conformers of CC(=O)NC/C=N\CN (computed, gas phase, atoms numbered as in the SMILES, hydrogens last, machine-learned potential, ±0.004 eV)

conformer: shape | relative energy (eV)
- 1: C1-C2-N4-C5 -178°; C2-N4-C5-C6 77°; N4-C5-C6-N7 -125°; C6-N7-C8-N9 100°; N7-C8-N9-H19 -61°; hydrogen bond N9-H···O3 2.20 Å | 0.000
- 2: C1-C2-N4-C5 180°; C2-N4-C5-C6 -152°; N4-C5-C6-N7 -64°; C6-N7-C8-N9 92°; N7-C8-N9-H19 52°; hydrogen bond N4-H···N9 2.07 Å | 0.014
- 3: C1-C2-N4-C5 179°; C2-N4-C5-C6 157°; N4-C5-C6-N7 62°; C6-N7-C8-N9 -92°; N7-C8-N9-H19 -168°; hydrogen bond N4-H···N9 2.06 Å | 0.015